**Geometry, calculated (gas phase, Å, at the energy minimum)**

C1C[C@@H]2CNCC[C@@H]2CN1, C8H16N2:

Rotational constants (GHz): 2.340, 1.152, 0.937

26
C1C[C@@H]2CNCC[C@@H]2CN1
C -1.14 1.55 1.44
C -0.19 1.62 0.25
C 0.83 0.48 0.30
C 1.73 0.46 -0.93
N 0.95 0.10 -2.11
C 0.43 -1.26 -2.00
C -0.54 -1.32 -0.83
C 0.13 -0.88 0.46
C -0.84 -0.83 1.64
N -1.80 0.25 1.44
H -1.89 2.33 1.37
H -0.56 1.72 2.36
H 0.34 2.58 0.25
H -0.76 1.57 -0.67
H 1.46 0.64 1.17
H 2.17 1.45 -1.09
H 2.55 -0.25 -0.75
H 1.53 0.17 -2.94
H 1.24 -1.99 -1.83
H -0.07 -1.52 -2.93
H -1.40 -0.68 -1.04
H -0.92 -2.34 -0.72
H 0.91 -1.62 0.70
H -0.26 -0.69 2.56
H -1.38 -1.77 1.71
H -2.50 0.22 2.18

C1C[C@H]2CNCC[C@@H]2CN1, C8H16N2:

Rotational constants (GHz): 2.570, 1.042, 0.791

26
C1C[C@H]2CNCC[C@@H]2CN1
C -2.06 1.06 1.16
C -0.61 1.50 1.04
C 0.08 0.75 -0.09
C 1.55 1.11 -0.23
N 2.12 0.38 -1.36
C 2.06 -1.06 -1.16
C 0.61 -1.50 -1.05
C -0.08 -0.75 0.09
C -1.55 -1.11 0.23
N -2.12 -0.38 1.37
H -2.59 1.37 0.25
H -2.54 1.55 2.01
H -0.56 2.58 0.88
H -0.10 1.28 1.99
H -0.41 1.03 -1.04
H 2.06 0.87 0.72
H 1.67 2.18 -0.41
H 3.08 0.67 -1.51
H 2.54 -1.55 -2.01
H 2.59 -1.37 -0.25
H 0.10 -1.28 -1.99
H 0.55 -2.58 -0.88
H 0.41 -1.03 1.03
H -1.67 -2.18 0.41
H -2.06 -0.87 -0.71
H -3.07 -0.67 1.51

C1C[C@@H]2CNCC[C@H]2N(C[C@@H]2CCNCN2)C1, C13H26N4:

Rotational constants (GHz): 0.841, 0.276, 0.226

43
C1C[C@@H]2CNCC[C@H]2N(C[C@@H]2CCNCN2)C1
C 1.61 -0.86 2.36
C 0.32 -1.21 3.10
C -0.92 -0.88 2.26
C -2.11 -1.75 2.67
N -3.31 -1.58 1.87
C -3.02 -1.76 0.45
C -1.90 -0.86 -0.05
C -0.63 -1.05 0.77
N 0.41 -0.11 0.32
C 1.11 -0.59 -0.87
C 1.24 0.46 -1.96
C 2.04 1.70 -1.55
C 2.03 2.73 -2.68
N 0.68 3.06 -3.13
C -0.06 1.85 -3.46
N -0.10 0.81 -2.43
C 1.34 0.28 1.39
H 2.40 -0.58 3.06
H 1.97 -1.72 1.79
H 0.31 -2.27 3.35
H 0.26 -0.67 4.05
H -1.20 0.17 2.41
H -1.81 -2.80 2.59
H -2.34 -1.57 3.72
H -3.68 -0.65 2.02
H -3.94 -1.58 -0.11
H -2.75 -2.81 0.31
H -1.70 -1.03 -1.11
H -2.20 0.19 0.05
H -0.28 -2.09 0.63
H 2.11 -0.98 -0.62
H 0.55 -1.42 -1.30
H 1.76 -0.01 -2.81
H 3.07 1.43 -1.29
H 1.58 2.14 -0.66
H 2.53 3.65 -2.38
H 2.57 2.33 -3.54
H 0.19 3.56 -2.39
H -1.09 2.12 -3.71
H 0.40 1.42 -4.34
H -0.63 1.14 -1.63
H 2.26 0.63 0.92
H 0.93 1.14 1.93

C1C[C@@H]2CNCC[C@H]2N(C[C@H]2CCNCN2)C1, C13H26N4:

Rotational constants (GHz): 0.892, 0.248, 0.216

43
C1C[C@@H]2CNCC[C@H]2N(C[C@H]2CCNCN2)C1
C -2.59 -1.40 -0.72
C -1.99 -2.72 -0.27
C -0.47 -2.63 -0.28
C 0.16 -3.92 0.22
N 1.62 -3.92 0.23
C 2.12 -2.77 0.96
C 1.55 -1.43 0.51
C 0.03 -1.44 0.55
N -0.58 -0.19 0.06
C -0.11 0.99 0.78
C -0.44 2.30 0.06
C 0.17 3.48 0.81
C 0.37 4.65 -0.13
N 1.38 4.29 -1.15
C 1.39 2.86 -1.41
N 0.05 2.30 -1.33
C -2.03 -0.27 0.13
H -2.34 -1.21 -1.77
H -3.68 -1.41 -0.63
H -2.33 -2.95 0.74
H -2.32 -3.54 -0.91
H -0.14 -2.45 -1.31
H -0.19 -4.76 -0.40
H -0.18 -4.12 1.24
H 1.95 -3.88 -0.73
H 1.88 -2.93 2.02
H 3.21 -2.76 0.89
H 1.97 -0.66 1.16
H 1.87 -1.21 -0.51
H -0.29 -1.61 1.60
H -0.52 1.02 1.81
H 0.97 0.94 0.87
H -1.52 2.44 0.03
H -0.48 3.77 1.64
H 1.14 3.21 1.25
H 0.71 5.53 0.41
H -0.59 4.89 -0.59
H 1.15 4.77 -2.01
H 1.78 2.69 -2.41
H 2.08 2.39 -0.71
H 0.04 1.34 -1.66
H -2.44 0.68 -0.22
H -2.36 -0.40 1.18

C1C[C@@H]2CNCC[C@@H]3CCN[C@H]3[C@@H]2C1, C12H22N2:

Rotational constants (GHz): 0.969, 0.634, 0.438

36
C1C[C@@H]2CNCC[C@@H]3CCN[C@H]3[C@@H]2C1
C -0.83 -2.68 -1.63
C 0.01 -1.63 -2.40
C 0.49 -0.64 -1.32
C 1.76 -1.20 -0.67
N 2.17 -0.53 0.55
C 2.43 0.90 0.44
C 1.41 1.74 1.20
C -0.03 1.62 0.72
C -0.99 2.55 1.45
C -2.33 1.87 1.24
N -1.99 0.47 1.48
C -0.65 0.21 0.89
C -0.75 -0.55 -0.42
C -1.18 -2.02 -0.28
H -0.26 -3.60 -1.48
H -1.72 -2.95 -2.19
H 0.84 -2.07 -2.95
H -0.61 -1.10 -3.11
H 0.72 0.33 -1.76
H 1.60 -2.26 -0.43
H 2.54 -1.17 -1.45
H 2.98 -1.00 0.92
H 3.42 1.12 0.84
H 2.45 1.21 -0.62
H 1.71 2.79 1.15
H 1.45 1.45 2.26
H -0.06 1.88 -0.35
H -0.76 2.56 2.52
H -0.95 3.57 1.08
H -2.68 2.06 0.21
H -3.10 2.21 1.92
H -2.68 -0.16 1.12
H -0.07 -0.37 1.60
H -1.51 -0.03 -1.03
H -0.62 -2.48 0.54
H -2.24 -2.12 -0.04

C1C[C@@H]2CNCCN[C@@H]2NCN1, C8H18N4:

Rotational constants (GHz): 1.644, 0.737, 0.601

30
C1C[C@@H]2CNCCN[C@@H]2NCN1
C 1.95 -1.76 0.40
C 1.48 -0.42 -0.17
C 0.11 -0.47 -0.85
C 0.01 0.61 -1.94
N 0.44 1.92 -1.47
C -0.57 2.69 -0.77
C -1.06 1.98 0.47
N -1.83 0.78 0.11
C -1.12 -0.48 0.10
N -0.73 -0.87 1.46
C -0.13 -2.21 1.57
N 1.31 -2.21 1.63
H 1.81 -2.54 -0.35
H 3.02 -1.70 0.60
H 2.20 -0.11 -0.93
H 1.51 0.35 0.60
H 0.07 -1.43 -1.39
H 0.69 0.32 -2.74
H -1.01 0.62 -2.35
H 0.78 2.46 -2.26
H -0.13 3.65 -0.49
H -1.45 2.90 -1.40
H -1.72 2.65 1.01
H -0.22 1.74 1.13
H -2.65 0.70 0.68
H -1.83 -1.20 -0.31
H -1.56 -0.84 2.04
H -0.51 -2.66 2.49
H -0.43 -2.85 0.74
H 1.59 -1.61 2.39